Conformers, computed (gas phase, atoms numbered as in the SMILES, hydrogens last, from a machine-learned potential, ±0.1 kcal/mol)

C(=C\C1CCCC1)/c1cccc2ccncc12

conformer: shape | ΔE (kcal/mol)
1: C1-C2-C3-C4 -122°; C2-C1-C8-C9 -37° | 0.00
2: C1-C2-C3-C4 -120°; C2-C1-C8-C9 -37° | 0.04
3: C1-C2-C3-C4 -123°; C2-C1-C8-C9 39° | 0.73
4: C1-C2-C3-C4 5°; C2-C1-C8-C9 -135° | 1.83
5: C1-C2-C3-C4 125°; C2-C1-C8-C9 41° | 1.98

C(=C/[C@H]1CCC[C@H]2CC[C@H]21)/c1ccccc1

1: C1-C2-C3-C4 110°; C2-C1-C11-C12 140° | 0.00
2: C1-C2-C3-C4 128°; C2-C1-C11-C12 40° | 0.04
3: C1-C2-C3-C4 128°; C2-C1-C11-C12 -143° | 3.12
4: C1-C2-C3-C4 139°; C2-C1-C11-C12 -152° | 3.17

C(=C/[C@H]1CCC[C@H]2CC[C@@H]21)/c1ccccc1

1: C1-C2-C3-C4 111°; C2-C1-C11-C12 141°; C2 on C3 equatorial; C8 on C7 equatorial; C9 on C10 equatorial | 0.00
2: C1-C2-C3-C4 126°; C2-C1-C11-C12 -138°; C2 on C3 equatorial; C8 on C7 equatorial; C9 on C10 equatorial | 0.04
3: C1-C2-C3-C4 -95°; C2-C1-C11-C12 72°; C2 on C3 equatorial; C8 on C7 equatorial; C9 on C10 equatorial | 3.12

C(=C/[C@H]1CCC[C@@H]2CC[C@H]21)/c1ccccc1

1: C1-C2-C3-C4 140°; C2-C1-C11-C12 35°; C2 on C3 axial; C8 on C7 equatorial; C9 on C10 equatorial | 0.00
2: C1-C2-C3-C4 132°; C2-C1-C11-C12 99°; C2 on C3 axial; C8 on C7 equatorial; C9 on C10 equatorial | 2.03
3: C1-C2-C3-C4 62°; C2-C1-C11-C12 -136°; C2 on C3 axial; C8 on C7 equatorial; C9 on C10 equatorial | 2.26
4: C1-C2-C3-C4 65°; C2-C1-C11-C12 -128°; C2 on C3 axial; C8 on C7 equatorial; C9 on C10 equatorial | 2.33
5: C1-C2-C3-C4 139°; C2-C1-C11-C12 -145° | 3.52

C(=C/[C@H]1CCC[C@@H]2CC[C@@H]21)/c1ccccc1

1: C1-C2-C3-C4 135°; C2-C1-C11-C12 36° | 0.00
2: C1-C2-C3-C4 105°; C2-C1-C11-C12 -37° | 0.06
3: C1-C2-C3-C4 119°; C2-C1-C11-C12 -46° | 0.62
4: C1-C2-C3-C4 123°; C2-C1-C11-C12 -134° | 1.16

C(=C/[C@H]1CCC[C@H]2CC[C@H]21)/c1ccncn1

1: C1-C2-C3-C4 142°; C2-C1-C11-C12 -165° | 0.00
2: C1-C2-C3-C4 95°; C2-C1-C11-C12 164° | 0.05
3: C1-C2-C3-C4 107°; C2-C1-C11-C12 -35°; C2 on C3 equatorial; C8 on C7 axial; C9 on C10 axial | 0.99
4: C1-C2-C3-C4 98°; C2-C1-C11-C12 163° | 3.01